## Computed vibrations (gas phase, harmonic)

### C#CC[C@H](O)C(=O)Cc1ccc(N)cc1, C12H13NO2

Frequencies (harmonic, cm-1): 20, 43, 48, 73, 81, 131, 148, 219, 283, 292, 309, 328, 352, 374, 397, 405, 417, 451, 484, 513, 563, 617, 626, 649, 653, 658, 693, 740, 765, 828, 834, 839, 864, 892, 922, 955, 969, 975, 1034, 1042, 1090, 1124, 1145, 1160, 1201, 1212, 1228, 1244, 1292, 1308, 1314, 1334, 1347, 1360, 1378, 1449, 1468, 1472, 1481, 1560, 1632, 1658, 1676, 1763, 2178, 3017, 3049, 3060, 3106, 3108, 3165, 3165, 3182, 3184, 3463, 3570, 3674, 3706
Zero-point energy: 6.138 eV
Entropy at 298.15 K (vibrations below 60 cm^-1 counted as 60): 507.0 J/(mol K)
Rotational constants (GHz): 1.201, 0.323, 0.301

### C#CCCC(=O)[C@H](O)C(=O)OC, C8H10O4

Frequencies (harmonic, cm-1): 29, 42, 51, 87, 110, 158, 169, 208, 220, 242, 317, 333, 342, 373, 434, 482, 524, 539, 640, 659, 666, 714, 750, 827, 874, 888, 977, 1018, 1032, 1063, 1109, 1168, 1185, 1201, 1222, 1251, 1256, 1329, 1339, 1365, 1407, 1434, 1475, 1479, 1480, 1497, 1505, 1774, 1787, 2178, 3045, 3060, 3066, 3068, 3109, 3121, 3150, 3185, 3463, 3707
Zero-point energy: 4.661 eV
Entropy at 298.15 K (vibrations below 60 cm^-1 counted as 60): 475.9 J/(mol K)
Rotational constants (GHz): 1.112, 0.831, 0.609

### C#CCCC(=O)[C@H](O)CC(=O)O, C8H10O4

Frequencies (harmonic, cm-1): 18, 33, 55, 95, 110, 119, 150, 207, 243, 331, 349, 372, 403, 453, 502, 507, 542, 578, 646, 652, 660, 692, 730, 796, 824, 907, 930, 969, 1024, 1034, 1062, 1118, 1148, 1178, 1199, 1247, 1271, 1310, 1322, 1332, 1359, 1407, 1427, 1454, 1456, 1475, 1484, 1770, 1812, 2178, 2981, 3044, 3066, 3069, 3096, 3116, 3138, 3464, 3688, 3762
Zero-point energy: 4.672 eV
Entropy at 298.15 K (vibrations below 60 cm^-1 counted as 60): 473.4 J/(mol K)
Rotational constants (GHz): 1.484, 0.512, 0.433

### C#CCCC(=O)[C@H](O)CC=C, C9H12O2

Frequencies (harmonic, cm-1): 44, 53, 66, 78, 104, 108, 167, 226, 268, 321, 339, 367, 412, 457, 465, 515, 566, 649, 649, 655, 733, 774, 852, 908, 939, 951, 971, 1001, 1028, 1046, 1053, 1114, 1137, 1179, 1206, 1252, 1278, 1307, 1313, 1323, 1329, 1370, 1406, 1444, 1460, 1462, 1479, 1486, 1694, 1761, 2178, 2986, 3028, 3045, 3067, 3084, 3090, 3113, 3142, 3180, 3237, 3464, 3707
Zero-point energy: 5.151 eV
Entropy at 298.15 K (vibrations below 60 cm^-1 counted as 60): 469.5 J/(mol K)
Rotational constants (GHz): 1.800, 0.496, 0.399

### C#CCCC(=O)[C@H](O)CCO, C8H12O3

Frequencies (harmonic, cm-1): 41, 49, 69, 87, 94, 167, 185, 234, 269, 327, 352, 380, 412, 462, 485, 524, 534, 573, 650, 657, 723, 774, 827, 888, 946, 970, 982, 1012, 1050, 1103, 1113, 1125, 1164, 1192, 1227, 1260, 1280, 1314, 1324, 1342, 1385, 1395, 1406, 1441, 1462, 1467, 1474, 1486, 1520, 1762, 2180, 2989, 2992, 3036, 3045, 3067, 3084, 3092, 3095, 3113, 3464, 3687, 3780
Zero-point energy: 5.182 eV
Entropy at 298.15 K (vibrations below 60 cm^-1 counted as 60): 463.6 J/(mol K)
Rotational constants (GHz): 2.511, 0.440, 0.386

### C#CCCC(=O)[C@H](O)CO, C7H10O3

Frequencies (harmonic, cm-1): 46, 56, 75, 95, 134, 175, 228, 296, 327, 354, 377, 433, 473, 479, 532, 572, 651, 656, 729, 775, 862, 929, 969, 1009, 1044, 1094, 1097, 1114, 1168, 1201, 1241, 1257, 1313, 1323, 1334, 1392, 1408, 1432, 1447, 1461, 1486, 1508, 1763, 2180, 3000, 3024, 3041, 3068, 3083, 3105, 3113, 3464, 3705, 3804
Zero-point energy: 4.395 eV
Entropy at 298.15 K (vibrations below 60 cm^-1 counted as 60): 441.2 J/(mol K)
Rotational constants (GHz): 2.768, 0.576, 0.492